Calculated heats of reaction (gas phase, 298.15 K, machine-learned potential, ±0.03 eV)

| reaction | type | reaction enthalpy (eV) |
| --- | --- | --- |
| O=[N+]([O-])CC=Cc1cccc(O)c1 + C -> CC=Cc1cccc(O)c1 + C[N+](=O)[O-] | exchange of groups with methane | 0.134 |
| O=[N+]([O-])CC=Cc1cccc(O)c1 + C=CC=C -> O=[N+]([O-])CC1CC=CCC1c1cccc(O)c1 | Diels-Alder reaction with 1,3-butadiene | -1.713 |
| O=[N+]([O-])CC=Cc1cccc(S)c1 + ClCl -> O=[N+]([O-])CC=Cc1cc(S)cc(Cl)c1 + Cl | chlorination of the aromatic ring | -1.249 |
| O=[N+]([O-])CC=Cc1cccc(S)c1 + BrBr -> O=[N+]([O-])CC(Br)C(Br)c1cccc(S)c1 | addition of bromine to the C=C bond | -1.026 |
| O=[N+]([O-])c1cccc(C=CCC(F)(F)F)c1 + O -> O=[N+]([O-])c1cccc(CC(O)CC(F)(F)F)c1 | addition of water to the C=C bond | -0.389 |
| O=[N+]([O-])c1cccc(C=CCC(F)(F)F)c1 + ClCl -> O=[N+]([O-])c1cccc(C=CC(Cl)C(F)(F)F)c1 + Cl | chlorination of a saturated carbon | -1.054 |
| O=[N+]([O-])c1cccc(C=CCCO)c1 + C=CC=C -> O=[N+]([O-])c1cccc(C2CC=CCC2CCO)c1 | Diels-Alder reaction with 1,3-butadiene | -1.542 |
| O=[N+]([O-])c1cccc(C=CCCO)c1 -> O=CCC=Cc1cccc([N+](=O)[O-])c1 + [H][H] | loss of hydrogen from the alcohol | 0.793 |
| O=[N+]([O-])c1cccc(C=CCO)c1 + O -> O=[N+]([O-])c1cccc(C(O)CCO)c1 | addition of water to the C=C bond | -0.423 |
| O=[N+]([O-])c1cccc(C=CCO)c1 + BrBr -> O=[N+]([O-])c1cccc(C(Br)C(Br)CO)c1 | addition of bromine to the C=C bond | -1.150 |
| O=[N+]([O-])c1cccc(C=CCS)c1 + C -> C=Cc1cccc([N+](=O)[O-])c1 + CCS | exchange of groups with methane | 0.228 |
| O=[N+]([O-])c1cccc(C=CCS)c1 + O[N+](=O)[O-] -> O=[N+]([O-])c1ccc([N+](=O)[O-])c(C=CCS)c1 + O | nitration of the aromatic ring with nitric acid | -1.051 |